## Geometry, calculated (gas phase, Å, at the energy minimum)

### C#Cc1cccc(OCC(C)=O)c1, C11H10O2

Rotational constants (GHz): 1.133, 0.579, 0.428

23
C#Cc1cccc(OCC(C)=O)c1
H 0.0168 3.4157 -1.8753
O -0.7198 -2.8189 1.8675
C 1.5166 0.4683 -1.1568
H -3.1396 -1.0717 0.9283
H -2.6277 -2.6311 0.2150
C 1.2467 1.6599 -1.8259
C -2.3052 -1.6409 0.5193
H -1.3274 -0.3976 3.1592
C 3.4250 -1.1410 -2.0090
H 4.1922 -1.7908 -2.3490
H 1.0034 -0.8250 0.4688
C -0.5092 2.1443 -0.2435
C 0.2311 2.4900 -1.3610
O -1.0203 0.6956 1.5126
C -1.2132 -1.7636 1.5420
H -1.2979 2.7798 0.1314
C -0.2348 0.9512 0.4268
C 2.5534 -0.4025 -1.6198
H 1.8264 1.9259 -2.6967
C 0.7725 0.1074 -0.0236
H -1.9369 -1.0879 -0.3450
H 0.3012 -0.5801 2.4974
C -0.7533 -0.4870 2.2372

### C#Cc1cccc(OCC(N)=O)c1, C10H9NO2

Rotational constants (GHz): 1.609, 0.393, 0.317

22
C#Cc1cccc(OCC(N)=O)c1
O -1.5075 4.0913 0.8434
C -1.7701 2.9052 0.8395
C -0.9301 -1.7099 0.1807
H 1.7647 -3.4806 -0.8778
H -0.5741 -3.7952 -0.1053
H 5.1648 -0.8356 -1.8474
H 1.3521 0.7482 -0.4009
H -3.1104 1.3936 1.1678
C 3.0351 -1.1499 -1.1323
C -0.3917 -0.4250 0.1007
C -0.1546 -2.8017 -0.1701
H -1.9497 -1.8290 0.5177
C -0.7147 1.9077 0.4038
C 0.9138 -0.2346 -0.3300
C 4.1683 -0.9804 -1.5114
H -0.4167 2.1655 -0.6141
C 1.6901 -1.3474 -0.6850
O -1.2262 0.5898 0.4678
H -3.6880 3.0084 1.4919
N -2.9594 2.3835 1.2024
H 0.1475 2.0277 1.0624
C 1.1567 -2.6318 -0.6039

### C#Cc1cccc(OCCl)c1, C9H7ClO

Rotational constants (GHz): 1.383, 0.651, 0.464

18
C#Cc1cccc(OCCl)c1
H 2.6828 0.7320 2.8172
H 2.5552 0.7092 1.0269
C -0.5256 -0.2833 -1.2090
C 2.1811 0.2992 1.9618
C -1.8448 0.1253 -1.0187
O 0.8296 0.5247 2.1303
C -0.1136 -0.8330 -2.4644
C 0.4069 -0.1725 -0.1683
H 0.5367 -1.7196 -4.4485
H 1.4127 -0.5270 -0.3297
H -1.6003 1.1560 2.2111
C -2.2317 0.6408 0.2135
C -1.3177 0.7568 1.2482
C 0.2331 -1.3029 -3.5207
H -2.5534 0.0308 -1.8276
H -3.2537 0.9557 0.3676
Cl 2.6022 -1.4468 1.9617
C 0.0006 0.3546 1.0484

### C#Cc1cccc(OCF)c1, C9H7FO

Rotational constants (GHz): 1.639, 0.811, 0.556

18
C#Cc1cccc(OCF)c1
C 0.0606 0.2051 0.4465
H 1.1860 -1.4845 -2.2621
O 2.3057 -0.1975 -0.4045
H 3.8469 0.9109 0.1733
C 0.4720 -1.0736 -1.5637
H -2.8561 -0.8602 -0.9361
F 2.7514 0.3625 1.7497
H 2.2316 1.6994 0.3636
H -1.2566 -1.8355 -2.5632
C 2.8034 0.7740 0.4364
C -2.9969 1.0383 2.0294
C -1.7929 -0.7174 -0.8153
C -0.8920 -1.2627 -1.7229
C -2.2289 0.5713 1.2238
C -1.3167 0.0168 0.2706
C 0.9397 -0.3334 -0.4816
H -3.6700 1.4475 2.7408
H 0.4128 0.7389 1.3153

### C=CCOc1cccc(C#N)c1, C10H9NO

Rotational constants (GHz): 1.381, 0.682, 0.508

21
C=CCOc1cccc(C#N)c1
C -0.4587 -0.5003 -0.4472
O 0.8692 1.5183 -0.1802
H 0.3409 -1.0649 -0.8996
H 3.2913 -1.0492 1.5228
C 2.7619 -0.0285 -0.2335
C -2.5481 0.8725 0.7919
H -1.1610 2.5161 0.9083
H 3.5470 -0.4822 -0.8278
C -1.3275 1.4959 0.5947
H 2.5072 1.8006 -1.2907
C 1.9029 0.9527 -0.9692
C -1.8803 -2.4696 -0.6746
H 1.4790 0.4979 -1.8694
H 1.8523 0.1052 1.6593
C -0.2808 0.8131 -0.0297
N -2.0219 -3.5646 -1.0242
C -1.7003 -1.1124 -0.2437
C 2.6267 -0.3413 1.0518
C -2.7502 -0.4383 0.3721
H -3.6981 -0.9332 0.5178
H -3.3514 1.4123 1.2711

### C=CCOc1cccc(C(=O)OC)c1, C11H12O3

Rotational constants (GHz): 1.539, 0.324, 0.268

26
C=CCOc1cccc(C(=O)OC)c1
H -0.8177 4.5930 0.4890
H -0.6531 1.6327 2.6480
H -0.9573 1.8659 -1.7279
C -0.3040 -0.4919 2.5851
C 0.4848 -2.5177 -0.5067
C -0.4240 0.7725 2.0356
C -0.4242 3.9118 -1.4597
C -0.0076 -1.5898 1.7800
O -0.3900 2.2361 0.2210
H 0.1898 -0.0305 -1.2185
H 1.8388 -4.6345 -1.2317
C -0.2302 2.4615 -1.1656
H -0.4428 -0.6256 3.6483
O 0.5855 -3.6943 0.1297
C -0.7079 4.8442 -0.5549
O 0.6391 -2.3962 -1.6979
H 0.1095 -4.9331 -1.4662
H 0.0861 -2.5782 2.2008
C 0.0467 -0.1248 -0.1537
H 0.9525 -5.6632 -0.0708
C -0.2496 0.9592 0.6612
H 0.7689 2.1458 -1.4842
H -0.3166 4.1782 -2.5045
H -0.8348 5.8756 -0.8480
C 0.8924 -4.8006 -0.7241
C 0.1659 -1.3959 0.4157